A distorted molecule, calculated positions (bohr) and forces (hartree/bohr, ±0.00018). Atoms in the order of the SMILES, hydrogens last

N#CC/N=C/C=C/CO:

Energy above the relaxed shape: 0.0081 hartree

17
positions, forces
N 2.466 -8.139 3.413 0.0183 -0.0137 0.0038
C 0.860 -6.774 2.921 -0.0249 0.0155 -0.0023
C -1.287 -5.115 2.351 -0.0245 0.0068 -0.0214
N -0.544 -2.469 2.330 0.0124 -0.0190 0.0348
C -0.753 -1.274 0.315 -0.0069 0.0127 -0.0285
C -0.045 1.341 0.063 0.0136 0.0050 0.0351
C -0.263 2.588 -2.064 -0.0092 0.0170 -0.0482
C 0.501 5.294 -2.541 0.0307 -0.0055 0.0200
O 1.693 6.447 -0.367 0.0006 -0.0117 -0.0140
H -2.200 -5.670 0.475 0.0139 0.0015 0.0208
H -2.791 -5.259 3.788 0.0105 -0.0072 -0.0028
H -1.494 -2.101 -1.403 -0.0040 -0.0088 -0.0080
H 0.756 2.276 1.728 -0.0042 -0.0045 -0.0061
H -1.082 1.697 -3.780 0.0051 0.0014 0.0137
H -1.111 6.434 -2.912 -0.0145 0.0084 -0.0056
H 1.814 5.418 -4.180 -0.0107 -0.0030 0.0072
H 3.308 5.608 -0.184 -0.0062 0.0050 0.0016